One bond to hydrogen stretched or pressed: computed positions (Å) and forces (kcal/mol/Å, ±0.2); atoms in the order of the SMILES, hydrogens last

| molecule | bond | relaxed length (Å) | length (Å) | force on H, away from its neighbour (kcal/mol/Å) | energy above the relaxed shape (kcal/mol) |
| --- | --- | --- | --- | --- | --- |
| C=C(CO/C=C/CF)NC(C)=O | C11–H24 | 1.085 | 1.411 | -108.6 | 23.8 |
| NC(=O)C[C@@](N)(O)C(=O)O | N6–H15 | 1.013 | 1.216 | -108.8 | 13.6 |

**C=C(CO/C=C/CF)NC(C)=O**

atom x y z Fx Fy Fz
C1 -2.430 -1.396 -0.370 1.0 0.2 0.0
C2 -1.228 -0.822 -0.481 -1.3 -0.3 -0.2
C3 -0.786 0.247 0.470 0.2 -0.5 0.4
O4 0.561 -0.022 0.854 0.0 -0.1 -0.3
C5 1.123 0.867 1.701 0.3 0.2 0.3
C6 0.570 1.965 2.223 -0.2 0.4 0.2
C7 1.358 2.826 3.141 0.1 -1.2 0.0
F8 0.846 2.751 4.437 0.0 0.2 -0.3
N9 -0.282 -1.061 -1.485 2.7 0.7 -0.8
C10 -0.418 -1.868 -2.586 -4.2 -8.1 -5.3
C11 0.824 -1.944 -3.442 -6.5 -71.4 -53.5
O12 -1.449 -2.444 -2.869 -0.1 1.6 1.6
H13 -2.790 -2.109 -1.089 -0.2 -0.2 -0.2
H14 -3.053 -1.116 0.466 -0.1 0.1 0.1
H15 -0.819 1.228 -0.013 -0.1 0.3 -0.1
H16 -1.434 0.257 1.346 0.0 0.1 -0.2
H17 2.142 0.584 1.929 -0.1 -0.1 -0.1
H18 -0.451 2.250 2.017 0.2 0.0 0.1
H19 1.315 3.875 2.853 -0.1 0.5 -0.1
H20 2.399 2.507 3.181 -0.1 0.2 0.1
H21 0.637 -0.700 -1.295 0.1 0.1 0.5
H22 0.898 -1.047 -4.055 -0.5 -4.2 -4.5
H23 1.727 -2.024 -2.839 0.5 -4.8 -3.0
H24 0.715 -3.066 -4.290 8.3 86.4 65.2

**NC(=O)C[C@@](N)(O)C(=O)O**

atom x y z Fx Fy Fz
N1 -1.411 0.483 -2.260 0.2 -0.4 0.0
C2 -0.430 0.722 -1.372 -0.3 -1.2 0.0
O3 -0.103 1.868 -1.082 0.4 1.0 0.4
C4 0.258 -0.492 -0.796 0.0 0.4 0.4
C5 0.294 -0.535 0.738 -4.8 -6.2 -2.1
N6 -0.998 -0.128 1.249 -69.3 -61.7 -30.5
O7 0.646 -1.857 1.063 1.2 0.1 -0.6
C8 1.350 0.389 1.393 -0.5 1.6 1.0
O9 2.020 -0.057 2.296 0.4 -0.3 0.2
O10 1.459 1.626 0.975 -0.7 -0.2 -0.9
H11 -1.684 -0.448 -2.508 0.0 0.3 0.1
H12 -1.880 1.266 -2.677 -0.2 0.2 -0.1
H13 1.277 -0.524 -1.182 0.2 -0.1 -0.2
H14 -0.237 -1.409 -1.116 0.0 0.1 0.3
H15 -1.823 -0.967 0.943 76.1 71.8 30.3
H16 -0.974 -0.103 2.262 -3.4 -5.1 0.6
H17 1.253 -1.781 1.814 0.3 -0.2 0.4
H18 0.847 1.809 0.210 0.4 -0.1 0.4